Computed conformers of O=C(CBr)OC(=O)CCF (gas phase, atoms numbered as in the SMILES, hydrogens last, ±0.4 kJ/mol):

conformer  shape                                                                                          ΔE (kJ/mol)
1          O1-C2-C3-Br4 130°; O1-C2-O5-C6 145°; C2-O5-C6-O7 -18°; O5-C6-C8-C9 176°; C6-C8-C9-F10 180°     0.0
2          O1-C2-C3-Br4 128°; O1-C2-O5-C6 145°; C2-O5-C6-O7 -16°; O5-C6-C8-C9 52°; C6-C8-C9-F10 62°       2.1
3          O1-C2-C3-Br4 101°; O1-C2-O5-C6 -16°; C2-O5-C6-O7 140°; O5-C6-C8-C9 -146°; C6-C8-C9-F10 68°     2.3
4          O1-C2-C3-Br4 -100°; O1-C2-O5-C6 12°; C2-O5-C6-O7 -126°; O5-C6-C8-C9 -132°; C6-C8-C9-F10 -173°  4.7
5          O1-C2-C3-Br4 -29°; O1-C2-O5-C6 -141°; C2-O5-C6-O7 13°; O5-C6-C8-C9 53°; C6-C8-C9-F10 55°       6.2